Bonds broken and formed, computed (gas phase, 298.15 K, bond dissociation enthalpies in kcal/mol, ±0.6 kcal/mol)

NC1CNCCCO1 + hydrogen fluoride (F) → NF + C1CNCCOC1; broken N-C in NC1CNCCCO1 90.6, F-H in hydrogen fluoride (F) 136.3; formed N-F in NF 69.7, C-H in C1CNCCOC1 97.5; ΔH 226.9 - 167.2 = 59.7 kcal/mol

COc1ccc(C(Cl)CCc2ccccc2)cc1 + bromine (BrBr) → COc1ccc(C(Cl)Br)cc1 + BrCCc1ccccc1; broken C-C in COc1ccc(C(Cl)CCc2ccccc2)cc1 78.7, Br-Br in bromine (BrBr) 46.0; formed C-Br in COc1ccc(C(Cl)Br)cc1 53.6, C-Br in BrCCc1ccccc1 71.8; ΔH 124.7 - 125.4 = -0.7 kcal/mol